# Calculated bond strengths of CC(=O)Cc1cc(C)n[nH]1 (isolated molecules, 298.15 K, machine-learned potential, ±0.5 kcal/mol)

bond: radicals formed | bond dissociation enthalpy (kcal/mol)
C-C: acetyl radical (C[C]=O) + [CH2]c1cc(C)n[nH]1 | 71.9
C-H: CC(=O)[CH]c1cc(C)n[nH]1 + hydrogen atom ([H]) | 78.9
C-C: methyl radical ([CH3]) + Cc1cc(C[C]=O)[nH]n1 | 86.1
C-H: [CH2]c1cc(CC(C)=O)[nH]n1 + hydrogen atom ([H]) | 91.9
C-H: [CH2]C(=O)Cc1cc(C)n[nH]1 + hydrogen atom ([H]) | 96.3
N-H: CC(=O)CC1=CC(C)=N[N]1 + hydrogen atom ([H]) | 103.6
C-C: [CH2]C(C)=O + Cc1c[c][nH]n1 | 105.2
C-C: CC(=O)Cc1c[c]n[nH]1 + methyl radical ([CH3]) | 109.1
C-H: CC(=O)Cc1[c]c(C)n[nH]1 + hydrogen atom ([H]) | 119.9